## Conformers (calculated, gas phase, atoms numbered as in the SMILES, hydrogens last, machine-learned potential, ±0.1 kcal/mol)

### C=CCCC(=O)/C=C/NC(C)=O

conformer: shape | energy above the lowest (kcal/mol)
1: C1-C2-C3-C4 115°; C2-C3-C4-C5 69°; C3-C4-C5-O6 8°; C4-C5-C7-C8 0°; C7-C8-N9-C10 180° | 0.00
2: C1-C2-C3-C4 0°; C2-C3-C4-C5 180°; C3-C4-C5-O6 0°; C4-C5-C7-C8 0°; C7-C8-N9-C10 -180° | 0.22
3: C1-C2-C3-C4 119°; C2-C3-C4-C5 179°; C3-C4-C5-O6 -1°; C4-C5-C7-C8 -179°; C7-C8-N9-C10 -179° | 0.57
4: C1-C2-C3-C4 -117°; C2-C3-C4-C5 -177°; C3-C4-C5-O6 4°; C4-C5-C7-C8 -180°; C7-C8-N9-C10 -180° | 0.82
5: C1-C2-C3-C4 0°; C2-C3-C4-C5 180°; C3-C4-C5-O6 1°; C4-C5-C7-C8 180°; C7-C8-N9-C10 180° | 0.99

### C=CCCC(=O)/C=C\NC(C)=O

1: C1-C2-C3-C4 -117°; C2-C3-C4-C5 -178°; C3-C4-C5-O6 4°; C4-C5-C7-C8 180°; C7-C8-N9-C10 -180°; hydrogen bond N9-H···O6 1.92 Å | 0.00
2: C1-C2-C3-C4 0°; C2-C3-C4-C5 -180°; C3-C4-C5-O6 1°; C4-C5-C7-C8 -180°; C7-C8-N9-C10 179°; hydrogen bond N9-H···O6 1.92 Å | 0.25
3: C1-C2-C3-C4 111°; C2-C3-C4-C5 -73°; C3-C4-C5-O6 -25°; C4-C5-C7-C8 179°; C7-C8-N9-C10 179°; hydrogen bond N9-H···O6 1.90 Å | 0.37
4: C1-C2-C3-C4 0°; C2-C3-C4-C5 -179°; C3-C4-C5-O6 -92°; C4-C5-C7-C8 -178°; C7-C8-N9-C10 -180°; hydrogen bond N9-H···O6 1.90 Å | 0.88
5: C1-C2-C3-C4 -1°; C2-C3-C4-C5 72°; C3-C4-C5-O6 33°; C4-C5-C7-C8 -179°; C7-C8-N9-C10 -180°; hydrogen bond N9-H···O6 1.94 Å | 3.64

### C=CCCC(=O)/C=C/c1ccc(Cl)cc1

1: C1-C2-C3-C4 115°; C2-C3-C4-C5 70°; C3-C4-C5-O6 6°; C4-C5-C7-C8 0°; C7-C8-C9-C10 -3° | 0.00
2: C1-C2-C3-C4 118°; C2-C3-C4-C5 177°; C3-C4-C5-O6 1°; C4-C5-C7-C8 -180°; C7-C8-C9-C10 180° | 0.01
3: C1-C2-C3-C4 117°; C2-C3-C4-C5 178°; C3-C4-C5-O6 -3°; C4-C5-C7-C8 0°; C7-C8-C9-C10 177° | 0.05
4: C1-C2-C3-C4 0°; C2-C3-C4-C5 180°; C3-C4-C5-O6 -1°; C4-C5-C7-C8 0°; C7-C8-C9-C10 -1° | 0.19
5: C1-C2-C3-C4 0°; C2-C3-C4-C5 180°; C3-C4-C5-O6 96°; C4-C5-C7-C8 -1°; C7-C8-C9-C10 -175° | 0.91